Acidities, calculated (isolated molecules, 298.15 K, ±0.02 eV):

**CCCS(=O)(=O)NCC#N**

ion formed: atom, deprotonation enthalpy (eV)
CCCS(=O)(=O)[N-]CC#N: N, 14.458
CCCS(=O)(=O)N[CH-]C#N: C, 15.226
CC[CH-]S(=O)(=O)NCC#N: C, 15.535

**CCCS(=O)(=O)NCC(=O)O**

CCCS(=O)(=O)NCC(=O)[O-]: O, 14.084
CCCS(=O)(=O)[N-]CC(=O)O: N, 14.329
CCCS(=O)(=O)N[CH-]C(=O)O: C, 15.033
CC[CH-]S(=O)(=O)NCC(=O)O: C, 15.387